## Tautomeric equilibria, calculated (isolated molecules, 298.15 K, from a machine-learned potential, ±0.4 kcal/mol)

{"tautomer_a": "C=Cc1ccc(S)[nH]1", "tautomer_b": "CC=C1C=CC(S)=N1", "delta_h_a_to_b_kcal_per_mol": 4.8, "delta_g_a_to_b_kcal_per_mol": 5.0}
{"tautomer_a": "C=Cc1ccc(S)[nH]1", "tautomer_b": "CCC1=NC(=S)C=C1", "delta_h_a_to_b_kcal_per_mol": 12.0, "delta_g_a_to_b_kcal_per_mol": 12.1}
{"tautomer_a": "C=Cc1ccc(S)[nH]1", "tautomer_b": "C=CC1=CCC(S)=N1", "delta_h_a_to_b_kcal_per_mol": 11.0, "delta_g_a_to_b_kcal_per_mol": 11.4}
{"tautomer_a": "C=Cc1ccc(S)[nH]1", "tautomer_b": "CC=C1C=CC(=S)N1", "delta_h_a_to_b_kcal_per_mol": -4.0, "delta_g_a_to_b_kcal_per_mol": -3.9}
{"tautomer_a": "O=C1CCCCC1S", "tautomer_b": "OC1=CCCCC1S", "delta_h_a_to_b_kcal_per_mol": 8.4, "delta_g_a_to_b_kcal_per_mol": 8.8}
{"tautomer_a": "O=C1CCCCC1S", "tautomer_b": "OC1=C(S)CCCC1", "delta_h_a_to_b_kcal_per_mol": 4.3, "delta_g_a_to_b_kcal_per_mol": 4.5}
{"tautomer_a": "O=C1CCCCC1S", "tautomer_b": "OC1CCCCC1=S", "delta_h_a_to_b_kcal_per_mol": 7.8, "delta_g_a_to_b_kcal_per_mol": 8.4}
{"tautomer_a": "O=C1CCCCC1S", "tautomer_b": "OC1CCCC=C1S", "delta_h_a_to_b_kcal_per_mol": 11.8, "delta_g_a_to_b_kcal_per_mol": 11.8}
{"tautomer_a": "O=C(CO)NC[N+](=O)[O-]", "tautomer_b": "O=[N+]([O-])CNC(O)=CO", "delta_h_a_to_b_kcal_per_mol": 23.5, "delta_g_a_to_b_kcal_per_mol": 23.8}
{"tautomer_a": "O=C(CO)NC[N+](=O)[O-]", "tautomer_b": "O=[N+]([O-])CN=C(O)CO", "delta_h_a_to_b_kcal_per_mol": 13.3, "delta_g_a_to_b_kcal_per_mol": 14.2}
{"tautomer_a": "O=C(CO)NC[N+](=O)[O-]", "tautomer_b": "O=CC(O)NC=[N+]([O-])O", "delta_h_a_to_b_kcal_per_mol": 26.3, "delta_g_a_to_b_kcal_per_mol": 26.6}
{"tautomer_a": "O=C(CO)NC[N+](=O)[O-]", "tautomer_b": "[O-][N+](O)=CNC(O)=CO", "delta_h_a_to_b_kcal_per_mol": 33.9, "delta_g_a_to_b_kcal_per_mol": 34.4}